Bonds broken and formed (computed, isolated molecules, 298.15 K, bond dissociation enthalpies in kJ/mol, machine-learned potential, ±2 kJ/mol)

O=C(F)CC(F)F + chlorine (ClCl) -> hydrogen chloride (Cl) + O=C(F)CC(F)(F)Cl
Broken: H-C in O=C(F)CC(F)F 430, Cl-Cl in chlorine (ClCl) 242
Formed: H-Cl in hydrogen chloride (Cl) 431, C-Cl in O=C(F)CC(F)(F)Cl 353
ΔH = 672 - 784 = -112 kJ/mol